Conformers of CS(=O)(=O)[C@]1(F)CN[C@](Cl)(OC(=O)c2noc(C(F)F)n2)[C@H]1C#N (calculated, gas phase, atoms numbered as in the SMILES, hydrogens last, machine-learned potential, ±0.4 kJ/mol)

| conformer | shape | energy above the lowest (kJ/mol) |
| --- | --- | --- |
| 1 | C1-S2-C5-F6 -50°; N8-C9-O11-C12 55°; C9-O11-C12-O13 -2°; O11-C12-C14-N15 4°; O16-C17-C18-F19 62°; hydrogen bond N8-H···O13 2.24 Å | 0.0 |
| 2 | C1-S2-C5-F6 -50°; N8-C9-O11-C12 55°; C9-O11-C12-O13 -1°; O11-C12-C14-N15 6°; O16-C17-C18-F19 163°; hydrogen bond N8-H···O13 2.24 Å | 5.6 |
| 3 | C1-S2-C5-F6 -50°; N8-C9-O11-C12 55°; C9-O11-C12-O13 -1°; O11-C12-C14-N15 -171°; O16-C17-C18-F19 -77°; hydrogen bond N8-H···O13 2.24 Å | 6.8 |
| 4 | C1-S2-C5-F6 48°; N8-C9-O11-C12 55°; C9-O11-C12-O13 -2°; O11-C12-C14-N15 5°; O16-C17-C18-F19 -58°; hydrogen bond N8-H···O13 2.22 Å | 10.2 |
| 5 | C1-S2-C5-F6 49°; N8-C9-O11-C12 55°; C9-O11-C12-O13 -2°; O11-C12-C14-N15 -177°; O16-C17-C18-F19 -59°; hydrogen bond N8-H···O13 2.22 Å | 11.0 |